Electron affinities of radicals (calculated, isolated molecules, 298.15 K, ±2 kJ/mol)

| radical | anion | electron affinity (kJ/mol) |
| --- | --- | --- |
| [NH]C(O)C(=O)NCS | [NH-]C(O)C(=O)NCS | 186 |
| N[C](O)C(=O)NCS | N[C-](O)C(=O)NCS | 114 |
| NC([O])C(=O)NCS | NC([O-])C(=O)NCS | 279 |
| NC(O)C(=O)[N]CS | NC(O)C(=O)[N-]CS | 339 |
| NC(O)C(=O)NC[S] | NC(O)C(=O)NC[S-] | 254 |
| [NH]C(O)C(=O)NCc1ccccc1 | [NH-]C(O)C(=O)NCc1ccccc1 | 191 |
| N[C](O)C(=O)NCc1ccccc1 | N[C-](O)C(=O)NCc1ccccc1 | 106 |
| NC([O])C(=O)NCc1ccccc1 | NC([O-])C(=O)NCc1ccccc1 | 270 |
| NC(O)C(=O)[N]Cc1ccccc1 | NC(O)C(=O)[N-]Cc1ccccc1 | 319 |
| NC([S])C(=O)NCBr | NC([S-])C(=O)NCBr | 288 |
| N[C](S)C(=O)NCC(=O)O | N[C-](S)C(=O)NCC(=O)O | 205 |
| NC([S])C(=O)NCC(=O)O | NC([S-])C(=O)NCC(=O)O | 309 |
| NC(S)C(=O)[N]CC(=O)O | NC(S)C(=O)[N-]CC(=O)O | 334 |
| NC(S)C(=O)N[CH]C(=O)O | NC(S)C(=O)N[CH-]C(=O)O | 186 |
| NC(S)C(=O)NCC([O])=O | NC(S)C(=O)NCC(=O)[O-] | 394 |
| N[C](S)C(=O)NCC(F)(F)F | N[C-](S)C(=O)NCC(F)(F)F | 149 |
| NC([S])C(=O)NCC(F)(F)F | NC([S-])C(=O)NCC(F)(F)F | 287 |
| NC(S)C(=O)[N]CC(F)(F)F | NC(S)C(=O)[N-]CC(F)(F)F | 356 |
| N[C](S)C(=O)NCC=O | N[C-](S)C(=O)NCC=O | 141 |
| NC([S])C(=O)NCC=O | NC([S-])C(=O)NCC=O | 280 |
| NC(S)C(=O)[N]CC=O | NC(S)C(=O)[N-]CC=O | 346 |
| NC(S)C(=O)N[CH]C=O | NC(S)C(=O)N[CH-]C=O | 196 |
| N[C](S)C(=O)NCCl | N[C-](S)C(=O)NCCl | 164 |
| NC([S])C(=O)NCCl | NC([S-])C(=O)NCCl | 287 |
| NC(S)C(=O)[N]CCl | NC(S)C(=O)[N-]CCl | 351 |
| N[C](S)C(=O)NCF | N[C-](S)C(=O)NCF | 150 |
| NC([S])C(=O)NCF | NC([S-])C(=O)NCF | 281 |
| NC(S)C(=O)[N]CF | NC(S)C(=O)[N-]CF | 338 |
| N[C](S)C(=O)NC[N+](=O)[O-] | N[C-](S)C(=O)NC[N+](=O)[O-] | 184 |
| NC([S])C(=O)NC[N+](=O)[O-] | NC([S-])C(=O)NC[N+](=O)[O-] | 295 |
| NC(S)C(=O)[N]C[N+](=O)[O-] | NC(S)C(=O)[N-]C[N+](=O)[O-] | 367 |
| N[C](S)C(=O)NCc1cccs1 | N[C-](S)C(=O)NCc1cccs1 | 134 |
| NC([S])C(=O)NCc1cccs1 | NC([S-])C(=O)NCc1cccs1 | 271 |
| NC(S)C(=O)[N]Cc1cccs1 | NC(S)C(=O)[N-]Cc1cccs1 | 321 |
| N[CH]C(=O)NCB(O)O | N[CH-]C(=O)NCB(O)O | 131 |
| NCC(=O)[N]CB(O)O | NCC(=O)[N-]CB(O)O | 300 |
| NCC(=O)NCB([O])O | NCC(=O)NCB([O-])O | 354 |